Isomers, calculated (gas phase, 298.15 K):

C6H12N4OSi (±2 kJ/mol):

isomer                       enthalpy above the lowest of these (kJ/mol)
C[Si](C)(C)c1cnnn1/C=N/O     295.5
C[Si](C)(C)n1cnnc1/C=N/O     166.4
C[Si](C)(C)n1cnc(/C=N\O)n1   145.8
C[Si](C)(CC(N)=O)c1nnc[nH]1  0.0

C13H18N2S (±3 kJ/mol):

isomer                                  enthalpy above the lowest of these (kJ/mol)
c1cc(C[C@@H]2CC[C@@H]3CCSC[C@H]32)cnn1  96.6
CN(c1ccccc1)[C@@H]1C[C@H]2CCN[C@H]2S1   63.4
c1ccc(NC[C@@]23CCC[C@@H]2SCN3)cc1       18.4
c1cc(C[C@@]23CCC[C@@H]2CSCC3)ncn1       0.0

C11H23NO (±1 kJ/mol):

isomer                    enthalpy above the lowest of these (kJ/mol)
CO/C(CC(C)(C)C)=N\CC(C)C  21.5
CO/C(CC(C)(C)C)=N/CC(C)C  0.0

C8H10N8O3S (±1.3 kJ/mol):

isomer                                   enthalpy above the lowest of these (kJ/mol)
C[C@@H](/C=N\O)CCN(C(=O)c1nnno1)c1nnns1  7.5
C[C@@H](/C=N/O)CCN(C(=O)c1nnno1)c1nnns1  0.0